Vibrations (computed, isolated molecules, harmonic):

CC(=O)CCC(=O)CN(C)C, C8H15NO2

Vibrational wavenumbers, cm⁻¹: 11, 47, 52, 92, 95, 117, 140, 236, 257, 262, 289, 328, 388, 392, 425, 439, 464, 521, 595, 660, 751, 769, 853, 896, 911, 971, 1008, 1034, 1071, 1074, 1087, 1123, 1153, 1188, 1201, 1207, 1228, 1260, 1302, 1312, 1372, 1381, 1399, 1413, 1443, 1446, 1452, 1467, 1475, 1486, 1486, 1492, 1505, 1507, 1519, 1770, 1776, 2948, 2953, 2972, 3042, 3046, 3059, 3060, 3075, 3080, 3094, 3115, 3118, 3121, 3128, 3164
Zero-point energy: 589.6 kJ/mol
Entropy at 298.15 K (vibrations below 60 cm^-1 counted as 60): 476.9 J/(mol K)
Rotational constants (GHz): 2.560, 0.507, 0.489

CN(C)[C@H](CBr)CCS(C)(=O)=O, C7H16BrNO2S

Vibrational wavenumbers, cm⁻¹: 24, 27, 73, 82, 100, 145, 183, 203, 230, 238, 252, 256, 287, 291, 336, 355, 413, 449, 450, 488, 503, 547, 672, 695, 754, 772, 841, 866, 968, 971, 982, 1015, 1054, 1067, 1085, 1112, 1125, 1158, 1166, 1188, 1190, 1218, 1261, 1287, 1316, 1340, 1351, 1355, 1371, 1404, 1428, 1441, 1447, 1463, 1466, 1475, 1482, 1494, 1501, 1507, 1513, 1527, 2948, 2956, 3042, 3058, 3064, 3076, 3077, 3090, 3094, 3106, 3121, 3128, 3131, 3162, 3165, 3171
Zero-point energy: 620.0 kJ/mol
Entropy at 298.15 K (vibrations below 60 cm^-1 counted as 60): 511.5 J/(mol K)
Rotational constants (GHz): 0.699, 0.388, 0.287